Reaction energies, calculated (gas phase, 298.15 K, from a machine-learned potential, ±0.6 kcal/mol):

| reaction | type | heat of reaction (kcal/mol) |
| --- | --- | --- |
| CC(=O)NCCCCCl + C → CC + O=CNCCCCCl | exchange of groups with methane | 9.8 |
| CC(=O)NCCCCCl → C=CCCNC(C)=O + Cl | loss of hydrogen chloride | 15.6 |
| CC(=O)NCCCCCl + ClCl → CC(=O)NCCCC(Cl)Cl + Cl | chlorination of a saturated carbon | -26.1 |
| CC(=O)NCCCCCl + O → CC(=O)O + NCCCCCl | hydrolysis of the C(=O)-N bond | 7.2 |
| CC(=O)NCCCCF + C → CCCNC(C)=O + CCF | exchange of groups with methane | 3.4 |
| CC(=O)NCCCCF + O → CC(=O)O + NCCCCF | hydrolysis of the C(=O)-N bond | 7.2 |
| CC(=O)NCCCCF + C → CCCF + CCNC(C)=O | exchange of groups with methane | 3.7 |
| CC(=O)NCCCCF + ClCl → CC(=O)NCCCC(F)Cl + Cl | chlorination of a saturated carbon | -30.9 |
| CC(=O)NCCCCN(C)C + C → CCCNC(C)=O + CCN(C)C | exchange of groups with methane | 5.4 |
| CC(=O)NCCCCN(C)C + ClCl → CC(=O)NCC(Cl)CCN(C)C + Cl | chlorination of a saturated carbon | -31.1 |
| CC(=O)NCCCCN(C)C + O → CC(=O)O + CN(C)CCCCN | hydrolysis of the C(=O)-N bond | 8.5 |
| CC(=O)NCCCCN(C)C + ClCl → CN(C)CCCCNC(=O)CCl + Cl | chlorination of a saturated carbon | -27.3 |
| CC(=O)NCCCCNC(C)=O + ClCl → CC(=O)NCCCCNC(=O)CCl + Cl | chlorination of a saturated carbon | -23.7 |
| CC(=O)NCCCCNC(C)=O + C → CCCCNC(C)=O + CNC(C)=O | exchange of groups with methane | 8.5 |
| CC(=O)NCCCCNC(C)=O + C → CC + CC(=O)NCCCCNC=O | exchange of groups with methane | 9.0 |
| CC(=O)NCCCCNC(C)=O + ClCl → CC(=O)NCCC(Cl)CNC(C)=O + Cl | chlorination of a saturated carbon | -28.9 |
| CC(=O)NCCCC[N+](=O)[O-] + O → CC(=O)O + NCCCC[N+](=O)[O-] | hydrolysis of the C(=O)-N bond | 6.4 |
| CC(=O)NCCCC[N+](=O)[O-] + C → CCCC[N+](=O)[O-] + CNC(C)=O | exchange of groups with methane | 5.7 |
| CC(=O)NCCCC[N+](=O)[O-] + 3 [H][H] → CC(=O)NCCCCN + 2 O | reduction of the nitro group with hydrogen | -101.9 |
| CC(=O)NCCCC[N+](=O)[O-] + ClCl → CC(=O)NCCCC(Cl)[N+](=O)[O-] + Cl | chlorination of a saturated carbon | -25.5 |
| CC(=O)OCCCCBr + Cl → CC(=O)OCCCCCl + Br | exchange of bromine for chlorine | 2.3 |
| CC(=O)OCCCCBr + N → CC(=O)OCCCCN + Br | exchange of bromine for amino | 6.1 |
| CC(=O)OCCCCBr → C=CCCOC(C)=O + Br | loss of hydrogen bromide | 17.4 |
| CC(=O)OCCCCBr + O → CC(=O)O + OCCCCBr | hydrolysis of the C(=O)-O bond | 4.3 |